Computed proton affinities of CNc1cc2ccc(CCN3CCCCC3CN)cc2[nH]1 (gas phase, 298.15 K, machine-learned potential, ±3 kJ/mol)

| ion formed | atom | proton affinity (kJ/mol) |
| --- | --- | --- |
| CNc1cc2ccc(CCN3CCCCC3C[NH3+])cc2[nH]1 | N | 1037.9 |
| C[NH2+]c1cc2ccc(CCN3CCCCC3CN)cc2[nH]1 | N | 911.3 |